Geometry and vibrations, calculated (isolated molecules, Å, at the energy minimum)

**C#C/C(=N/O)n1nnc([C@H](C)[C@H](N(C)CF)P(C)C)c1C#N, C13H18FN6OP**

Harmonic vibrations (cm^-1): 24, 28, 42, 54, 63, 71, 88, 105, 116, 131, 146, 157, 164, 178, 183, 194, 214, 222, 234, 243, 253, 261, 268, 282, 296, 300, 327, 374, 382, 400, 441, 452, 476, 494, 536, 554, 572, 602, 605, 655, 677, 687, 692, 693, 701, 728, 730, 763, 790, 832, 871, 887, 898, 917, 932, 967, 1016, 1033, 1052, 1074, 1084, 1093, 1121, 1149, 1159, 1173, 1204, 1249, 1251, 1281, 1289, 1315, 1329, 1336, 1360, 1364, 1380, 1406, 1414, 1416, 1430, 1459, 1466, 1468, 1476, 1483, 1488, 1494, 1502, 1507, 1520, 1533, 1577, 1655, 2184, 2286, 3011, 3019, 3023, 3035, 3058, 3063, 3078, 3089, 3105, 3110, 3130, 3133, 3135, 3139, 3147, 3156, 3459, 3824
Zero-point energy: 811.9 kJ/mol
Entropy at 298.15 K (vibrations below 60 cm^-1 counted as 60): 685.2 J/(mol K)
Rotational constants (GHz): 0.434, 0.173, 0.165

40
C#C/C(=N/O)n1nnc([C@H](C)[C@H](N(C)CF)P(C)C)c1C#N
H 0.7189 0.7476 -3.5508
H 1.8707 -3.4784 1.6681
O -3.6851 -0.0858 -1.1591
C 3.3319 -1.4585 0.9699
N -2.2530 -1.7763 1.3616
N -1.7714 2.7384 0.0762
H 1.9495 2.4284 1.4010
C -1.9710 -0.6955 1.0539
C 1.4528 -1.9556 -2.5464
C -4.5656 2.5665 1.0265
H 0.3954 -2.1884 -2.4046
H 0.5941 1.6932 -2.0700
H 0.2128 -1.1263 -0.2504
H 2.0541 -2.7518 -2.1130
N -0.5050 2.4829 0.2108
H 3.8507 -2.3894 1.1939
C 0.5641 0.6828 -2.4736
N -2.4451 1.6076 0.3469
C 1.2035 -0.6967 -0.0768
H -4.3053 -0.6743 -1.5984
N 1.9796 -1.7750 0.5341
C -1.5757 0.6091 0.6760
C -3.8630 1.5881 0.2719
C 1.2751 -2.6022 1.4204
H 1.0172 0.1957 1.8466
P 1.9123 -0.3554 -1.7751
H -5.6075 4.1591 2.2576
H 3.3577 -0.8304 1.8648
C 1.0201 0.5691 0.8203
H 0.3075 -2.8778 1.0087
H 2.1292 2.0676 -0.3058
N -4.5171 0.7505 -0.4463
F 0.9953 -1.9782 2.6656
H 1.6641 -1.9054 -3.6142
H -0.4244 0.2561 -2.2885
H 3.0940 1.1889 0.8767
H 3.8623 -0.9516 0.1666
C -5.1150 3.4127 1.6843
C -0.3256 1.1849 0.5829
C 2.1170 1.6238 0.6876

**C#C/C(=N/O)n1nnc([C@H](C)[C@@H](N(C)CF)P(C)C)c1C#N, C13H18FN6OP**

Harmonic vibrations (cm^-1): 19, 31, 38, 47, 53, 72, 86, 108, 111, 128, 131, 148, 163, 164, 171, 188, 196, 205, 222, 236, 260, 268, 274, 288, 300, 304, 324, 354, 381, 408, 435, 449, 457, 489, 510, 552, 564, 581, 602, 654, 673, 685, 692, 692, 703, 722, 759, 767, 774, 838, 874, 881, 901, 922, 938, 967, 1019, 1037, 1055, 1061, 1085, 1099, 1127, 1134, 1153, 1163, 1208, 1234, 1252, 1277, 1296, 1314, 1330, 1342, 1372, 1377, 1384, 1408, 1410, 1412, 1419, 1462, 1465, 1469, 1477, 1484, 1489, 1491, 1502, 1518, 1522, 1530, 1604, 1654, 2184, 2291, 3017, 3024, 3030, 3034, 3046, 3056, 3073, 3084, 3110, 3111, 3116, 3117, 3142, 3144, 3146, 3166, 3459, 3825
Zero-point energy: 810.9 kJ/mol
Entropy at 298.15 K (vibrations below 60 cm^-1 counted as 60): 691.4 J/(mol K)
Rotational constants (GHz): 0.480, 0.159, 0.151

40
C#C/C(=N/O)n1nnc([C@H](C)[C@@H](N(C)CF)P(C)C)c1C#N
C -0.6980 1.9915 0.4054
N -1.8798 0.1407 0.6538
P 1.8361 -0.8958 0.6002
N -0.9203 3.7627 3.0017
C -0.8912 0.7217 -0.0843
H 0.5116 0.7044 -1.6457
N 0.8593 3.8687 -0.4135
H -0.3202 -2.8929 -2.9558
H -5.3395 4.3377 2.5002
H 1.5260 -0.8040 2.9691
H 2.6586 -0.5611 -2.0392
N 1.2058 -1.9797 -1.7689
C 2.2706 -2.6446 0.9596
C -3.1784 3.6613 2.4008
H 1.2467 -3.7102 -2.9132
C -0.2213 0.0181 -1.2146
C -4.3278 4.0184 2.4486
H 2.9329 -2.6644 1.8247
C -1.2691 -0.3227 -2.2778
C 0.5330 -3.1399 -2.3192
N -1.5895 2.1059 1.4337
H 0.8893 3.7039 3.3636
H -0.2131 -1.9129 -0.2705
N -2.2992 0.9683 1.5596
H -0.0144 -1.2403 2.2064
C 0.1616 3.0284 -0.0280
C 0.5267 -1.2370 -0.7098
H -1.9991 -1.0249 -1.8757
C 0.8594 -0.5919 2.1320
H 2.7732 -2.0203 -3.0835
H 0.5481 0.4463 2.2186
H -1.7997 0.5795 -2.5805
H 1.3838 -3.2408 1.1851
H 2.7926 -3.0845 0.1140
H 0.1833 -3.7746 -1.5060
O 0.3044 3.1544 2.8346
H -0.7957 -0.7464 -3.1573
C 2.1049 -1.3118 -2.5983
C -1.8379 3.1991 2.3044
F 1.4864 -0.6102 -3.6743

**C#C/C(=N/OCO)c1c(CCO)ncnc1C(F)(F)S, C11H11F2N3O3S**

Harmonic vibrations (cm^-1): 14, 36, 48, 70, 84, 95, 103, 117, 132, 156, 172, 181, 186, 222, 238, 251, 288, 311, 315, 362, 382, 397, 408, 416, 436, 470, 482, 526, 555, 577, 590, 609, 638, 645, 670, 676, 699, 723, 764, 832, 848, 883, 897, 950, 966, 989, 1010, 1026, 1063, 1085, 1093, 1114, 1132, 1140, 1160, 1181, 1216, 1255, 1269, 1307, 1311, 1341, 1381, 1400, 1419, 1424, 1440, 1472, 1474, 1484, 1510, 1514, 1594, 1595, 1621, 2169, 2703, 3036, 3064, 3077, 3128, 3143, 3148, 3197, 3460, 3652, 3821
Zero-point energy: 574.4 kJ/mol
Entropy at 298.15 K (vibrations below 60 cm^-1 counted as 60): 604.4 J/(mol K)
Rotational constants (GHz): 0.481, 0.243, 0.212

31
C#C/C(=N/OCO)c1c(CCO)ncnc1C(F)(F)S
H 0.4822 -0.8366 -1.7830
H 2.1859 -2.1978 0.5068
C -1.6147 1.8860 2.0864
N -0.3092 -2.0283 1.1842
H 1.4968 -3.0204 -2.0793
C -0.7031 0.1880 0.3874
O 1.5528 1.1812 -0.3632
H 2.9331 -0.6689 -1.3851
N -1.1955 -0.3893 2.6551
O 2.3745 -2.2466 -0.4341
C -0.3057 -1.1470 0.1840
C -0.6076 1.1454 -0.7498
H 2.8109 2.1206 -1.6911
F -1.2708 2.8174 1.1679
S -3.4048 1.8497 2.3120
C -1.7967 1.5046 -1.4498
N 0.5156 1.6004 -1.1845
H 0.8206 -3.6077 -0.5533
C 0.1244 -1.6557 -1.1648
C -1.1396 0.5061 1.6670
C -0.7603 -1.6055 2.3662
F -0.9847 2.2472 3.2245
H 3.5323 1.2377 -0.2959
H -3.7675 1.9755 -2.4686
O 2.9187 0.1344 -1.9286
H -3.4858 3.1813 2.4272
C -2.8507 1.7453 -1.9847
C 1.1951 -2.7298 -1.0761
C 2.7811 1.2195 -1.0854
H -0.7562 -2.0765 -1.6602
H -0.7711 -2.3303 3.1687